# Tautomers, calculated (gas phase, 298.15 K, from a machine-learned potential, ±2 kJ/mol)

| tautomer A | tautomer B | ΔH (A to B) (kJ/mol) | ΔG (A to B) (kJ/mol) |
| --- | --- | --- | --- |
| CSc1nc2ccc([N+](=O)[O-])cc2[nH]1 | CSc1nc2cc([N+](=O)[O-])ccc2[nH]1 | 0.5 | 0.1 |
| Cc1ccc2nc(C#N)[nH]c2c1 | Cc1ccc2[nH]c(C#N)nc2c1 | 1.0 | 1.1 |
| Cc1ccc2nc(C(=O)O)[nH]c2c1 | Cc1ccc2c(c1)=NC(C(=O)O)N=2 | 149.9 | 149.2 |
| Cc1ccc2nc(C(=O)O)[nH]c2c1 | Cc1ccc2[nH]c(C(=O)O)nc2c1 | 1.5 | 1.1 |
| Cc1ccc2nc(C(=O)O)[nH]c2c1 | Cc1ccc2c(c1)=NC(=C(O)O)N=2 | 114.3 | 116.2 |
| Cc1ccc2nc(C(N)=O)[nH]c2c1 | Cc1ccc2[nH]c(C(N)=O)nc2c1 | 1.4 | 0.8 |
| Cc1ccc2nc(C(N)=O)[nH]c2c1 | Cc1ccc2c(c1)=NC(=C(N)O)N=2 | 99.3 | 102.1 |
| Cc1ccc2nc(C(N)=O)[nH]c2c1 | Cc1ccc2nc(C(=N)O)[nH]c2c1 | 50.9 | 52.6 |
| Cc1ccc2nc(C(N)=O)[nH]c2c1 | Cc1ccc2c(c1)=NC(C(=N)O)N=2 | 205.5 | 207.1 |